## Computed geometry (isolated molecules, Å, at the energy minimum)

28
C13H13NO
H -2.373 1.366 0.124
H -1.049 -1.078 0.920
C 0.751 3.293 1.310
H -2.270 -2.561 -3.812
N 1.057 -1.124 1.283
C -0.229 1.408 0.146
C -1.495 1.902 0.460
C -1.640 3.078 1.189
H 1.881 1.751 0.333
C -0.516 3.776 1.618
C 0.892 2.118 0.579
C -0.443 -2.629 -2.472
C -0.077 0.105 -0.590
H 0.865 0.102 -1.141
H -2.628 3.450 1.418
H -0.367 -3.251 0.183
H 1.220 -3.631 -1.678
O 2.451 -3.024 1.156
H -0.627 4.691 2.182
C 1.502 -2.345 0.861
H 1.630 3.833 1.634
H 1.440 -1.911 -1.893
C 0.718 -2.667 -1.584
H 1.383 -0.502 2.005
H -0.886 -0.023 -1.310
C -1.419 -2.588 -3.177
C -0.099 -1.064 0.382
C 0.330 -2.474 -0.126
SMILES: C#CC[C@H]1C(=O)N[C@H]1Cc1ccccc1